Geometry of CO[C@]1(O)C[C@H]2CCCCCC[C@H]2[C@@H]1B(O)O, C12H23BO4, computed (isolated molecules, Å, at the energy minimum)

40
CO[C@]1(O)C[C@H]2CCCCCC[C@H]2[C@@H]1B(O)O C12H23BO4
C 1.9108 2.8805 -2.4717
O 1.4708 1.5500 -2.2395
C 0.1616 1.4164 -1.6870
O -0.7841 1.9691 -2.5649
C 0.0265 2.0885 -0.3194
C 0.3435 1.0117 0.7462
C -0.8601 0.8272 1.6713
C -0.6190 0.0090 2.9545
C -1.4927 -1.2395 3.0823
C -1.0138 -2.4644 2.3081
C -0.6946 -2.2399 0.8285
C 0.6908 -1.6142 0.5607
C 0.7567 -0.2300 -0.0849
C -0.0371 -0.0718 -1.3974
B 0.3514 -1.1132 -2.5365
O 1.2824 -0.8440 -3.4832
O -0.2349 -2.3456 -2.6021
H 2.2748 3.3404 -1.5527
H 1.1128 3.4884 -2.8949
H 2.7319 2.8150 -3.1797
H -0.7371 1.4784 -3.3913
H 0.6650 2.9650 -0.2350
H -1.0035 2.4312 -0.2248
H 1.1886 1.3248 1.3639
H -1.6893 0.3994 1.1012
H -1.1959 1.8267 1.9552
H -0.8205 0.6507 3.8128
H 0.4345 -0.2680 3.0352
H -1.5673 -1.5191 4.1352
H -2.5076 -0.9842 2.7634
H -0.1193 -2.8681 2.7915
H -1.7800 -3.2375 2.3934
H -0.7264 -3.2140 0.3356
H -1.4914 -1.6462 0.3735
H 1.2608 -1.5909 1.4915
H 1.2441 -2.2874 -0.0974
H 1.8070 -0.0771 -0.3487
H -1.1042 -0.1717 -1.1651
H 1.6498 0.0338 -3.3148
H -0.8846 -2.4794 -1.9125

Rotational constants (GHz): 0.716, 0.350, 0.268